Bond dissociation enthalpy by substituent (computed, isolated molecules, 298.15 K, from a machine-learned potential, ±0.5 kcal/mol):

| substituent | molecule | product | bond dissociation enthalpy (kcal/mol) |
| --- | --- | --- | --- |
| ethyl | CCc1c[nH]c2cc(O)ccc12 | CCc1c[nH]c2[c]c(O)ccc12 + [H] | 114.5 |
| formyl | O=Cc1c[nH]c2cc(O)ccc12 | O=Cc1c[nH]c2[c]c(O)ccc12 + [H] | 114.6 |
| amino | Nc1c[nH]c2cc(O)ccc12 | Nc1c[nH]c2[c]c(O)ccc12 + [H] | 114.6 |
| benzyl | Oc1ccc2c(Cc3ccccc3)c[nH]c2c1 | Oc1[c]c2[nH]cc(Cc3ccccc3)c2cc1 + [H] | 114.6 |
| H | Oc1ccc2cc[nH]c2c1 | Oc1[c]c2[nH]ccc2cc1 + [H] | 114.7 |
| acetamido | CC(=O)Nc1c[nH]c2cc(O)ccc12 | CC(=O)Nc1c[nH]c2[c]c(O)ccc12 + [H] | 114.7 |
| methylthio | CSc1c[nH]c2cc(O)ccc12 | CSc1c[nH]c2[c]c(O)ccc12 + [H] | 114.7 |
| hydroxymethyl | OCc1c[nH]c2cc(O)ccc12 | OCc1c[nH]c2[c]c(O)ccc12 + [H] | 114.8 |
| carbamoyl | NC(=O)c1c[nH]c2cc(O)ccc12 | NC(=O)c1c[nH]c2[c]c(O)ccc12 + [H] | 114.8 |
| mercapto | Oc1ccc2c(S)c[nH]c2c1 | Oc1[c]c2[nH]cc(S)c2cc1 + [H] | 114.8 |
| ethynyl | C#Cc1c[nH]c2cc(O)ccc12 | C#Cc1c[nH]c2[c]c(O)ccc12 + [H] | 114.9 |
| chloro | Oc1ccc2c(Cl)c[nH]c2c1 | Oc1[c]c2[nH]cc(Cl)c2cc1 + [H] | 115.0 |